**Calculated conformers of CS[C@@H]1CCC[C@@]1(C)NC(=O)[C@H](CO)c1nnnc(F)c1O (gas phase, atoms numbered as in the SMILES, hydrogens last, ±0.4 kJ/mol)**

{"conformer": "1", "shape": "C1-S2-C3-C4 -87°; C6-C7-N9-C10 70°; C7-N9-C10-O11 -14°; N9-C10-C12-C13 30°; C10-C12-C13-O14 -61°; hydrogen bond N9-H···O14 1.90 Å; hydrogen bond O14-H···N16 2.04 Å; hydrogen bond O22-H···O11 1.65 Å", "delta_e_kj_per_mol": 0.0}
{"conformer": "2", "shape": "C1-S2-C3-C4 -156°; C6-C7-N9-C10 173°; C7-N9-C10-O11 -1°; N9-C10-C12-C13 21°; C10-C12-C13-O14 -61°; hydrogen bond N9-H···O14 1.93 Å; hydrogen bond O14-H···N16 2.06 Å; hydrogen bond O22-H···O11 1.65 Å", "delta_e_kj_per_mol": 2.8}
{"conformer": "3", "shape": "C1-S2-C3-C4 35°; C6-C7-N9-C10 60°; C7-N9-C10-O11 -5°; N9-C10-C12-C13 22°; C10-C12-C13-O14 -61°; hydrogen bond N9-H···O14 1.91 Å; hydrogen bond O14-H···N16 2.05 Å; hydrogen bond O22-H···O11 1.65 Å", "delta_e_kj_per_mol": 7.0}
{"conformer": "4", "shape": "C1-S2-C3-C4 -80°; C6-C7-N9-C10 -59°; C7-N9-C10-O11 6°; N9-C10-C12-C13 -171°; C10-C12-C13-O14 -55°; hydrogen bond N9-H···N16 2.25 Å; hydrogen bond O14-H···O11 1.84 Å; hydrogen bond O22-H···O14 1.60 Å", "delta_e_kj_per_mol": 8.7}
{"conformer": "5", "shape": "C1-S2-C3-C4 -73°; C6-C7-N9-C10 173°; C7-N9-C10-O11 1°; N9-C10-C12-C13 2°; C10-C12-C13-O14 56°; hydrogen bond N9-H···O14 2.06 Å; hydrogen bond O22-H···O11 1.62 Å", "delta_e_kj_per_mol": 31.8}